Computed conformers of CC(=O)[C@H](O)OC(=O)[C@@]1(Cl)CCNC1 (isolated molecules, atoms numbered as in the SMILES, hydrogens last, machine-learned potential, ±0.1 kcal/mol):

conformer: shape | relative energy (kcal/mol)
1: C1-C2-C4-O5 -178°; C2-C4-O5-H19 -15°; C2-C4-O6-C7 -104°; C4-O6-C7-O8 1°; O6-C7-C9-Cl10 -76°; hydrogen bond O5-H···O3 2.02 Å | 0.00
2: C1-C2-C4-O5 -31°; C2-C4-O5-H19 -61°; C2-C4-O6-C7 62°; C4-O6-C7-O8 8°; O6-C7-C9-Cl10 -76°; hydrogen bond O5-H···O8 2.10 Å | 1.22
3: C1-C2-C4-O5 -176°; C2-C4-O5-H19 -16°; C2-C4-O6-C7 -147°; C4-O6-C7-O8 0°; O6-C7-C9-Cl10 -72°; hydrogen bond O5-H···O3 2.03 Å | 1.24
4: C1-C2-C4-O5 -30°; C2-C4-O5-H19 -61°; C2-C4-O6-C7 61°; C4-O6-C7-O8 10°; O6-C7-C9-Cl10 -172°; hydrogen bond O5-H···O8 2.08 Å | 1.42
5: C1-C2-C4-O5 -179°; C2-C4-O5-H19 -14°; C2-C4-O6-C7 -105°; C4-O6-C7-O8 1°; O6-C7-C9-Cl10 -77°; hydrogen bond O5-H···O3 2.01 Å | 1.84